## Enthalpies of isomers (calculated, gas phase, 298.15 K, from a machine-learned potential, ±1 kJ/mol)

### C2F2N2S

isomer       enthalpy above the lowest of these (kJ/mol)
Fc1nsnc1F    22.4
Fc1nsc(F)n1  0.0
Fc1nnsc1F    144.2

### C9H10N2O4S

isomer                                          enthalpy above the lowest of these (kJ/mol)
CS(=O)(=O)[N@@]1C[C@@H]1c1ccc([N+](=O)[O-])cc1  0.0
CS(=O)(=O)[N@@]1C[C@H]1c1ccc([N+](=O)[O-])cc1   17.2

### C7H14O3

isomer                      enthalpy above the lowest of these (kJ/mol)
COC[C@@H](O)[C@@H](O)C1CC1  0.5
COC[C@@H](O)[C@H](O)C1CC1   0.0

### C7H9NO2

isomer                    enthalpy above the lowest of these (kJ/mol)
CC[C@@H](O)/C=C/C(=O)C#N  0.0
CC[C@@H](O)/C=C\C(=O)C#N  11.2